Geometry (computed, isolated molecules, Å, at the energy minimum)

C=C[C@H](S/C=C\C(C)=O)C(=O)O, C8H10O3S

22
C8H10O3S
C 1.303 -2.280 0.351
O 2.290 -3.890 -1.002
H -0.712 4.574 -0.387
C -1.721 0.626 1.481
H 0.389 3.842 0.905
C 0.671 -1.130 0.645
H -3.515 0.158 1.305
S 0.136 0.125 -0.445
H 1.560 -2.926 1.179
H 0.444 -0.923 1.684
H 1.910 -1.067 -2.188
C -0.580 1.304 0.759
C -0.985 2.527 -0.004
H 1.794 -2.608 -3.070
H 0.181 1.541 1.499
C -0.404 3.710 0.182
O -1.607 0.091 2.553
H 0.353 -1.872 -2.325
C 1.425 -2.043 -2.220
O -2.870 0.655 0.787
H -1.779 2.403 -0.728
C 1.716 -2.817 -0.961

Rotational constants (GHz): 1.478, 0.411, 0.359

CO[C@]1(C(=O)O)CCN[C@H]2[C@H]3CCCCN[C@H]3N[C@H]2C1, C14H25N3O3

45
C14H25N3O3
H -0.917 -1.124 0.951
C -0.531 0.913 0.272
H 4.986 1.240 0.848
C -1.537 -1.701 -1.378
N 3.024 1.005 0.214
H -3.880 0.236 2.162
H -0.820 1.209 1.286
H 5.399 -1.039 1.532
C -3.717 0.832 1.269
C -2.519 -0.660 -1.887
H -3.469 -1.158 -2.092
H 3.181 -1.755 2.348
C 1.204 -0.603 0.966
O -3.275 -0.073 0.270
C 3.423 -1.839 1.283
O -5.090 1.244 -1.337
N 0.747 1.567 -0.022
C -1.573 1.405 -0.724
H 0.455 -1.881 -1.113
H -1.396 -2.431 -2.175
H -1.099 1.524 -1.697
H 0.977 1.314 -0.983
H -2.147 -0.236 -2.820
C 2.141 -1.694 0.461
C -3.920 1.301 -1.607
H -4.650 1.313 0.979
N -0.230 -1.145 -1.037
H -1.982 -2.224 -0.523
H -2.966 1.593 1.486
C -2.804 0.505 -0.925
C 1.714 0.865 0.814
O -3.445 2.065 -2.614
H -1.882 2.406 -0.420
C 4.515 -0.840 0.921
C -0.204 -0.590 0.313
H 1.050 -0.789 2.032
H 3.880 0.813 2.149
H 1.600 -2.644 0.501
H 2.409 -1.511 -0.582
H 1.688 1.336 1.809
C 4.126 0.617 1.095
H 3.122 1.982 -0.028
H 4.803 -0.991 -0.122
H -4.216 2.487 -3.014
H 3.822 -2.845 1.138

Rotational constants (GHz): 0.854, 0.177, 0.170

CO[C@]1(C(=O)O)CCN[C@H]2[C@@H]3CCCCN[C@@H]3N[C@H]2C1, C14H25N3O3

45
C14H25N3O3
C 1.119 0.409 -3.684
N 1.658 1.318 -2.681
H -0.515 2.025 -0.260
N 1.513 -0.081 -0.784
C 0.545 -0.523 0.205
C 0.508 -0.265 4.071
H -0.966 -0.783 -1.263
C -0.763 -0.065 -0.465
H 0.378 1.068 1.692
C 1.144 1.217 -1.332
H -1.805 -1.452 3.439
C -1.455 -0.732 2.697
C -1.395 0.862 -3.433
H -1.766 -1.953 0.937
O 0.383 -2.180 2.587
H -1.759 0.263 3.035
H 0.599 -0.715 5.872
H -1.614 -0.160 -3.116
H -3.194 -1.141 1.544
H -2.262 1.187 -4.011
H 2.477 -0.121 -0.485
N -1.951 0.039 0.361
H -0.375 0.210 -5.204
C 0.076 -0.803 2.703
H -1.976 0.944 0.815
H 1.816 0.099 1.822
C 0.745 0.044 1.612
O 0.350 -1.168 5.056
H 1.829 -3.574 2.682
H 0.577 -1.612 0.265
C 1.761 -2.492 2.624
H 2.282 -2.151 1.727
H 1.615 2.050 -0.796
H 2.248 -2.062 3.504
H 0.988 -0.560 -3.201
H -0.939 2.760 -2.534
C -1.280 1.771 -2.211
H 1.628 2.276 -3.000
H 1.880 0.275 -4.456
C -2.127 -1.012 1.354
C -0.389 1.292 -1.066
H -2.279 1.912 -1.795
C -0.177 0.860 -4.347
O 0.898 0.856 4.275
H -0.028 1.867 -4.753

Rotational constants (GHz): 0.769, 0.193, 0.180

NC(=O)CNS(=O)(=O)c1cccc(C(F)(F)F)c1, C9H9F3N2O3S

27
C9H9F3N2O3S
H -1.307 -2.432 1.278
H 2.174 -1.371 -2.602
H -1.138 -1.065 3.346
C 1.384 -1.030 -1.933
C -1.013 0.644 -0.122
S -1.134 -1.710 -1.488
H -1.006 1.114 -1.096
H 0.878 -0.200 -2.424
N 0.436 -2.112 -1.734
C -0.738 2.884 0.911
O 2.068 -1.376 0.331
F -0.412 3.464 2.067
H -0.852 1.387 3.182
O -1.507 -0.850 -2.561
F 0.229 3.190 0.028
C -1.099 -0.591 2.377
N 2.630 0.600 -0.621
H 3.038 0.924 0.237
C 2.038 -0.616 -0.618
H 2.423 1.275 -1.333
F -1.855 3.471 0.470
H 0.752 -2.764 -1.023
C -0.942 0.790 2.288
O -1.809 -2.931 -1.211
C -0.900 1.399 1.042
C -1.194 -1.359 1.226
C -1.144 -0.732 -0.017

Rotational constants (GHz): 0.580, 0.284, 0.257

C=C/C=C(/C(N)=O)C(=O)OC, C7H9NO3

20
C7H9NO3
H -2.498 -0.319 -2.993
O 0.948 0.247 2.055
O -0.674 -3.115 0.107
H 2.700 1.890 1.121
C -0.135 -0.801 0.195
H 1.192 2.742 1.493
H -0.729 1.543 -1.315
H -1.434 -1.486 -1.229
O 1.035 1.243 0.062
H -2.253 1.499 -3.226
N 0.486 -2.420 1.912
C 1.781 2.288 0.701
C -2.029 0.601 -2.671
C -0.917 -0.596 -0.887
H 1.995 3.006 -0.082
C 0.653 0.255 0.879
H 0.428 -3.344 2.299
C -1.196 0.621 -1.621
H 0.788 -1.637 2.465
C -0.141 -2.215 0.734

Rotational constants (GHz): 1.129, 1.045, 0.558

C=C/C=C(\C(N)=O)C(=O)OC, C7H9NO3

20
C7H9NO3
H 3.828 -0.947 -0.035
O 1.920 -0.321 0.067
C 1.102 0.739 0.100
H -3.099 -3.254 -0.665
C 3.312 0.005 -0.011
H 3.516 0.578 -0.912
H -2.852 -0.882 -0.038
H -0.049 2.924 0.194
H 0.142 -1.582 -0.393
C -0.337 0.364 0.149
H -1.261 -3.411 -0.782
C -2.126 -2.791 -0.586
C -1.379 1.396 0.497
O -2.498 1.069 0.861
H -1.681 3.377 0.657
C -1.995 -1.500 -0.250
N -1.014 2.688 0.362
C -0.674 -0.911 -0.158
H 3.613 0.585 0.857
O 1.532 1.874 0.087

Rotational constants (GHz): 1.362, 0.866, 0.539